Tautomeric equilibria, computed (gas phase, 298.15 K, from a machine-learned potential, ±0.2 kcal/mol)

tautomer A: tautomer B; ΔH (A to B) (kcal/mol); ΔG (A to B) (kcal/mol)
C=C(O)CC: 2-butanone (CCC(C)=O); -12.0; -13.1
C=C(O)CC: CC=C(C)O; -1.2; -2.1